## Calculated bond strengths (gas phase, 298.15 K, from a machine-learned potential, ±2 kJ/mol)

### CC(=O)N1CCC(CN)C1

bond	radicals formed	bond dissociation enthalpy (kJ/mol)
C-C	CC(=O)N1C[CH]CC1 + [CH2]N	342
C-N	[CH2]C1CCN(C(C)=O)C1 + amino radical, [NH2]	360
C-C	methyl radical, [CH3] + NCC1CCN([C]=O)C1	367
C-H	CC(=O)N1[CH]CC(CN)C1 + hydrogen atom, [H]	381
C-H	CC(=O)N1[CH]C(CN)CC1 + hydrogen atom, [H]	382
C-N	acetyl radical, C[C]=O + NCC1CC[N]C1	382
C-H	CC(=O)N1CCC([CH]N)C1 + hydrogen atom, [H]	386
C-H	CC(=O)N1CC[C](CN)C1 + hydrogen atom, [H]	408
C-H	[CH2]C(=O)N1CCC(CN)C1 + hydrogen atom, [H]	412
C-H	CC(=O)N1C[CH]C(CN)C1 + hydrogen atom, [H]	415
N-H	CC(=O)N1CCC(C[NH])C1 + hydrogen atom, [H]	417

### CC(=O)N1CCC(CO)C1

bond	radicals formed	bond dissociation enthalpy (kJ/mol)
C-C	CC(=O)N1C[CH]CC1 + [CH2]O	359
C-C	methyl radical, [CH3] + O=[C]N1CCC(CO)C1	367
C-H	CC(=O)N1[CH]C(CO)CC1 + hydrogen atom, [H]	378
C-N	acetyl radical, C[C]=O + OCC1CC[N]C1	380
C-H	CC(=O)N1[CH]CC(CO)C1 + hydrogen atom, [H]	382
C-O	[CH2]C1CCN(C(C)=O)C1 + hydroxyl radical, [OH]	394
C-H	CC(=O)N1CCC([CH]O)C1 + hydrogen atom, [H]	398
C-H	CC(=O)N1CC[C](CO)C1 + hydrogen atom, [H]	410
C-H	[CH2]C(=O)N1CCC(CO)C1 + hydrogen atom, [H]	412
C-H	CC(=O)N1C[CH]C(CO)C1 + hydrogen atom, [H]	413
O-H	CC(=O)N1CCC(C[O])C1 + hydrogen atom, [H]	440

### CC(=O)N1CCC(Cc2ccccc2)C1

bond	radicals formed	bond dissociation enthalpy (kJ/mol)
C-C	CC(=O)N1C[CH]CC1 + benzyl radical, [CH2]c1ccccc1	325
C-C	methyl radical, [CH3] + O=[C]N1CCC(Cc2ccccc2)C1	368
C-H	CC(=O)N1CCC([CH]c2ccccc2)C1 + hydrogen atom, [H]	374
C-H	CC(=O)N1[CH]CC(Cc2ccccc2)C1 + hydrogen atom, [H]	380
C-H	CC(=O)N1[CH]C(Cc2ccccc2)CC1 + hydrogen atom, [H]	381
C-N	acetyl radical, C[C]=O + c1ccc(CC2CC[N]C2)cc1	382
C-H	CC(=O)N1CC[C](Cc2ccccc2)C1 + hydrogen atom, [H]	409
C-H	CC(=O)N1C[CH]C(Cc2ccccc2)C1 + hydrogen atom, [H]	411
C-H	[CH2]C(=O)N1CCC(Cc2ccccc2)C1 + hydrogen atom, [H]	414
C-C	[CH2]C1CCN(C(C)=O)C1 + phenyl radical, [c]1ccccc1	434
C-H	CC(=O)N1CCC(Cc2[c]cccc2)C1 + hydrogen atom, [H]	471
C-H	CC(=O)N1CCC(Cc2c[c]ccc2)C1 + hydrogen atom, [H]	472
C-H	CC(=O)N1CCC(Cc2cc[c]cc2)C1 + hydrogen atom, [H]	472